Calculated bonds broken and formed (isolated molecules, 298.15 K, bond dissociation enthalpies in kcal/mol, ±0.6 kcal/mol)

C=CC(CC)NC=COC(F)(F)F + hydrogen ([H][H]) -> CCCNC=COC(F)(F)F + ethylene (C=C): ΔH -4.9 kcal/mol
  broken: C-C in C=CC(CC)NC=COC(F)(F)F 93.0, H-H in hydrogen ([H][H]) 104.1
  formed: C-H in CCCNC=COC(F)(F)F 91.5, C-H in ethylene (C=C) 110.5